## Bond lengths and angles of c1cc2c(cn1)[C@@H](CC[C@@H]1C[C@@H]3CCNC[C@@H]3OCS1)CCO2, computed (gas phase, atoms numbered as in the SMILES, hydrogens last)

bond: length (Å)
C1:C2: 1.383
C2:C3: 1.395
C3:C4: 1.396
C4:C5: 1.396
C5:N6: 1.331
C4-C7: 1.507
C7-C8: 1.543
C8-C9: 1.529
C9-C10: 1.533
C10-C11: 1.529
C11-C12: 1.537
C12-C13: 1.530
C13-C14: 1.535
C14-N15: 1.468
N15-C16: 1.453
C16-C17: 1.532
C17-O18: 1.425
O18-C19: 1.403
C19-S20: 1.802
C7-C21: 1.529
C21-C22: 1.515
C22-O23: 1.432
N6:C1: 1.340
S20-C10: 1.817
O23-C3: 1.350
C17-C12: 1.547

angle: value (degrees)
C2-C1-N6: 123.9
C1-C2-C3: 118.6
C2-C3-C4: 119.1
C2-C3-O23: 117.0
C4-C3-O23: 123.9
C3-C4-C5: 116.5
C3-C4-C7: 121.2
C5-C4-C7: 122.2
C4-C5-N6: 125.7
C5-N6-C1: 116.0
C4-C7-C8: 114.8
C4-C7-C21: 107.5
C8-C7-C21: 110.4
C7-C8-C9: 115.4